# Bond lengths and angles, computed (gas phase, atoms numbered as in the SMILES, hydrogens last)

## CC[C@H]1C[C@H](CC[C@H]2CCCCS2)[C@@H]1C#N

bond	length (Å)
C1-C2	1.522
C2-C3	1.518
C3-C4	1.545
C4-C5	1.543
C5-C6	1.511
C6-C7	1.525
C7-C8	1.527
C8-C9	1.524
C9-C10	1.525
C10-C11	1.525
C11-C12	1.521
C12-S13	1.808
C5-C14	1.565
C14-C15	1.455
C15#N16	1.158
C14-C3	1.561
S13-C8	1.819

angle	value (degrees)
C1-C2-C3	112.8
C2-C3-C4	113.9
C2-C3-C14	112.6
C4-C3-C14	88.7
C3-C4-C5	89.6
C4-C5-C6	118.9
C4-C5-C14	88.7
C6-C5-C14	119.0
C5-C6-C7	111.8
C6-C7-C8	115.1
C7-C8-C9	113.5
C7-C8-S13	109.0
C9-C8-S13	111.4
C8-C9-C10	112.5

## CC[C@H]1C[C@H](CC[C@@H]2CCCCS2)[C@H]1C#N

bond	length (Å)
C1-C2	1.523
C2-C3	1.512
C3-C4	1.541
C4-C5	1.546
C5-C6	1.521
C6-C7	1.527
C7-C8	1.525
C8-C9	1.524
C9-C10	1.525
C10-C11	1.524
C11-C12	1.520
C12-S13	1.809
C5-C14	1.566
C14-C15	1.455
C15#N16	1.158
C14-C3	1.562
S13-C8	1.817

angle	value (degrees)
C1-C2-C3	112.3
C2-C3-C4	119.2
C2-C3-C14	118.9
C4-C3-C14	88.8
C3-C4-C5	89.9
C4-C5-C6	114.2
C4-C5-C14	88.5
C6-C5-C14	113.9
C5-C6-C7	114.0
C6-C7-C8	116.3
C7-C8-C9	111.2
C7-C8-S13	108.9
C9-C8-S13	110.8
C8-C9-C10	113.3

## CC[C@H]1C[C@H](CC[C@@H]2CCCCS2)[C@@H]1C#N

bond	length (Å)
C1-C2	1.522
C2-C3	1.518
C3-C4	1.545
C4-C5	1.543
C5-C6	1.512
C6-C7	1.525
C7-C8	1.525
C8-C9	1.524
C9-C10	1.526
C10-C11	1.524
C11-C12	1.520
C12-S13	1.807
C5-C14	1.564
C14-C15	1.456
C15#N16	1.158
C14-C3	1.561
S13-C8	1.817

angle	value (degrees)
C1-C2-C3	112.8
C2-C3-C4	114.0
C2-C3-C14	112.6
C4-C3-C14	88.6
C3-C4-C5	89.5
C4-C5-C6	119.3
C4-C5-C14	88.6
C6-C5-C14	118.7
C5-C6-C7	111.7
C6-C7-C8	113.8
C7-C8-C9	112.9
C7-C8-S13	106.7
C9-C8-S13	111.2
C8-C9-C10	113.2

## CCCOC(=O)/C=C\C#N

bond	length (Å)
C1-C2	1.522
C2-C3	1.509
C3-O4	1.444
O4-C5	1.330
C5=O6	1.207
C5-C7	1.484
C7=C8	1.339
C8-C9	1.430
C9#N10	1.158

angle	value (degrees)
C1-C2-C3	112.9
C2-C3-O4	107.5
C3-O4-C5	115.4
O4-C5-O6	125.0
O4-C5-C7	113.2
O6-C5-C7	121.9
C5-C7-C8	127.4
C7-C8-C9	126.4
C8-C9-N10	174.8